Calculated positions (Å), a relaxed molecule. Atoms in no particular order

atom x y z
C1 -1.516 -1.868 -1.229
H2 1.061 2.753 1.610
C3 -0.738 -1.406 -0.190
O4 0.399 0.857 -0.028
C5 1.721 1.889 1.592
H6 2.164 1.732 2.569
H7 -2.040 -0.885 -3.031
O8 0.811 -0.322 1.862
C9 0.944 0.670 1.203
H10 2.496 2.082 0.853
H11 -2.026 -2.803 -1.369
N12 -0.866 0.209 -1.796
C13 -0.371 -0.113 -0.613
N14 -1.563 -0.884 -2.149
H15 -0.478 -1.908 0.718

Bonds of each atom but hydrogen, with their lengths:
C1: C3 1.378, H11 1.074, N14 1.348
C3: C1 1.378, C13 1.409, H15 1.070
O4: C9 1.359, C13 1.370
C5: H2 1.087, H6 1.084, C9 1.497, H10 1.088
O8: C9 1.198
C9: O4 1.359, C5 1.497, O8 1.198
N12: C13 1.322, N14 1.344
C13: C3 1.409, O4 1.370, N12 1.322
N14: C1 1.348, H7 1.003, N12 1.344

Double bond: O8=C9
Aromatic bonds: C1:C3, C1:N14, C3:C13, N12:C13, N12:N14

SMILES: CC(=O)Oc1cc[nH]n1

Atoms in the order of the SMILES: C5, C9, O8, O4, C13, C3, C1, N14, N12